Calculated conformers of COc1cc(N(C=O)[C@@H]2CCC[C@@H]3C[C@@H](Cl)C[C@@H]32)co1 (isolated molecules, atoms numbered as in the SMILES, hydrogens last, machine-learned potential, ±0.004 eV):

conformer	shape	relative energy (eV)
1	C1-O2-C3-C4 -1°; C4-C5-N6-C7 120°; C5-N6-C7-O8 172°; C5-N6-C9-C10 42°; N6 on C9 equatorial; C14 on C13 equatorial; C17 on C18 axial	0.000
2	C1-O2-C3-C4 -2°; C4-C5-N6-C7 176°; C5-N6-C7-O8 3°; C5-N6-C9-C10 -153°; N6 on C9 equatorial; C14 on C13 equatorial; C17 on C18 axial	0.053
3	C1-O2-C3-C4 1°; C4-C5-N6-C7 -28°; C5-N6-C7-O8 -175°; C5-N6-C9-C10 -138°; N6 on C9 equatorial; C14 on C13 equatorial; C17 on C18 axial	0.060
4	C1-O2-C3-C4 -176°; C4-C5-N6-C7 123°; C5-N6-C7-O8 174°; C5-N6-C9-C10 61°; N6 on C9 equatorial; C14 on C13 equatorial; C17 on C18 axial	0.067
5	C1-O2-C3-C4 159°; C4-C5-N6-C7 -24°; C5-N6-C7-O8 -175°; C5-N6-C9-C10 -138°; N6 on C9 equatorial; C14 on C13 equatorial; C17 on C18 axial	0.111